Enthalpies of isomers (calculated, gas phase, 298.15 K, ±1 kJ/mol):

C13H16FN3O

isomer,enthalpy above the lowest of these (kJ/mol)
O=C(N[C@@]12CCC[C@@H]1CNC2)c1cccnc1F,0
O=C(N[C@@]12CCC[C@H]1CNC2)c1cccnc1F,47

C9H16O

isomer,enthalpy above the lowest of these (kJ/mol)
CC(C)CO/C=C/C1CC1,0
CC(C)CO/C=C\C1CC1,0